Conformers, computed (gas phase, atoms numbered as in the SMILES, hydrogens last, ±0.4 kJ/mol):

**CC(=O)O[C@H]1C[C@H]1/C=C/Br**

conformer: shape | relative energy (kJ/mol)
1: C1-C2-O4-C5 175°; C2-O4-C5-C6 -160°; C6-C7-C8-C9 -150° | 0.00
2: C1-C2-O4-C5 175°; C2-O4-C5-C6 -148°; C6-C7-C8-C9 -11° | 1.25
3: C1-C2-O4-C5 -178°; C2-O4-C5-C6 89°; C6-C7-C8-C9 -29° | 7.26
4: C1-C2-O4-C5 -179°; C2-O4-C5-C6 88°; C6-C7-C8-C9 110° | 9.94

**CC(=O)O[C@H]1C[C@H]1/C=C\Br**

1: C1-C2-O4-C5 178°; C2-O4-C5-C6 -163°; C6-C7-C8-C9 -146° | 0.00
2: C1-C2-O4-C5 -178°; C2-O4-C5-C6 94°; C6-C7-C8-C9 -140° | 1.41
3: C1-C2-O4-C5 179°; C2-O4-C5-C6 90°; C6-C7-C8-C9 -141° | 1.45
4: C1-C2-O4-C5 179°; C2-O4-C5-C6 -157°; C6-C7-C8-C9 -74° | 6.73

**CC(=O)O[C@H]1C[C@@H]1/C=C\Br**

1: C1-C2-O4-C5 178°; C2-O4-C5-C6 -162°; C6-C7-C8-C9 144° | 0.00
2: C1-C2-O4-C5 180°; C2-O4-C5-C6 91°; C6-C7-C8-C9 145° | 1.03
3: C1-C2-O4-C5 179°; C2-O4-C5-C6 -157°; C6-C7-C8-C9 72° | 5.45
4: C1-C2-O4-C5 -180°; C2-O4-C5-C6 97°; C6-C7-C8-C9 -145° | 7.77
5: C1-C2-O4-C5 -178°; C2-O4-C5-C6 94°; C6-C7-C8-C9 69° | 9.67

**CC(=O)O[C@H]1C[C@H]1/C=C/C(F)F**

1: C1-C2-O4-C5 175°; C2-O4-C5-C6 -147°; C6-C7-C8-C9 8°; C8-C9-C10-F11 -118° | 0.00
2: C1-C2-O4-C5 177°; C2-O4-C5-C6 -159°; C6-C7-C8-C9 -148°; C8-C9-C10-F11 -5° | 3.25
3: C1-C2-O4-C5 179°; C2-O4-C5-C6 -157°; C6-C7-C8-C9 -149°; C8-C9-C10-F11 -124° | 3.32
4: C1-C2-O4-C5 175°; C2-O4-C5-C6 -162°; C6-C7-C8-C9 -151°; C8-C9-C10-F11 5° | 4.16
5: C1-C2-O4-C5 -178°; C2-O4-C5-C6 91°; C6-C7-C8-C9 -143°; C8-C9-C10-F11 -6° | 6.49